**Conformers (computed, isolated molecules, atoms numbered as in the SMILES, hydrogens last, ±0.1 kcal/mol)**

**O=CN(CCC(=O)O)Cc1ccccc1**

| conformer | shape | ΔE (kcal/mol) |
| --- | --- | --- |
| 1 | O1-C2-N3-C4 -3°; C2-N3-C4-C5 105°; N3-C4-C5-C6 81°; C4-C5-C6-O7 25°; C5-C6-O8-H21 180° | 0.00 |
| 2 | O1-C2-N3-C4 174°; C2-N3-C4-C5 -90°; N3-C4-C5-C6 180°; C4-C5-C6-O7 4°; C5-C6-O8-H21 -180° | 0.67 |
| 3 | O1-C2-N3-C4 2°; C2-N3-C4-C5 -92°; N3-C4-C5-C6 60°; C4-C5-C6-O7 -95°; C5-C6-O8-H21 -172° | 0.71 |
| 4 | O1-C2-N3-C4 -173°; C2-N3-C4-C5 -100°; N3-C4-C5-C6 -77°; C4-C5-C6-O7 -21°; C5-C6-O8-H21 177° | 0.71 |
| 5 | O1-C2-N3-C4 0°; C2-N3-C4-C5 -81°; N3-C4-C5-C6 -176°; C4-C5-C6-O7 0°; C5-C6-O8-H21 180° | 0.86 |

**O=CN(CCCO)CC(F)(F)F**

| conformer | shape | ΔE (kcal/mol) |
| --- | --- | --- |
| 1 | O1-C2-N3-C4 0°; C2-N3-C4-C5 -78°; N3-C4-C5-C6 -54°; C4-C5-C6-O7 -52°; C5-C6-O7-H20 -68° | 0.00 |
| 2 | O1-C2-N3-C4 172°; C2-N3-C4-C5 -100°; N3-C4-C5-C6 58°; C4-C5-C6-O7 58°; C5-C6-O7-H20 -179° | 0.11 |
| 3 | O1-C2-N3-C4 -176°; C2-N3-C4-C5 -101°; N3-C4-C5-C6 55°; C4-C5-C6-O7 57°; C5-C6-O7-H20 -180° | 0.68 |
| 4 | O1-C2-N3-C4 -6°; C2-N3-C4-C5 -97°; N3-C4-C5-C6 53°; C4-C5-C6-O7 -79°; C5-C6-O7-H20 176° | 0.89 |
| 5 | O1-C2-N3-C4 172°; C2-N3-C4-C5 -91°; N3-C4-C5-C6 -177°; C4-C5-C6-O7 64°; C5-C6-O7-H20 -179° | 1.61 |

**O=CN(CCCO)C[C@H]1CO1**

| conformer | shape | ΔE (kcal/mol) |
| --- | --- | --- |
| 1 | O1-C2-N3-C4 0°; C2-N3-C4-C5 -93°; N3-C4-C5-C6 62°; C4-C5-C6-O7 58°; C5-C6-O7-H19 -80°; hydrogen bond O7-H···O1 1.95 Å | 0.00 |
| 2 | O1-C2-N3-C4 -179°; C2-N3-C4-C5 119°; N3-C4-C5-C6 -62°; C4-C5-C6-O7 163°; C5-C6-O7-H19 -70°; hydrogen bond O7-H···O11 2.23 Å | 2.41 |
| 3 | O1-C2-N3-C4 -179°; C2-N3-C4-C5 -106°; N3-C4-C5-C6 60°; C4-C5-C6-O7 59°; C5-C6-O7-H19 -179° | 2.71 |
| 4 | O1-C2-N3-C4 -177°; C2-N3-C4-C5 -108°; N3-C4-C5-C6 -178°; C4-C5-C6-O7 -62°; C5-C6-O7-H19 -180° | 3.80 |
| 5 | O1-C2-N3-C4 -177°; C2-N3-C4-C5 -87°; N3-C4-C5-C6 -56°; C4-C5-C6-O7 -59°; C5-C6-O7-H19 -172° | 3.97 |

**O=CN(CCCO)Cc1ccc(C(F)(F)F)cc1**

| conformer | shape | ΔE (kcal/mol) |
| --- | --- | --- |
| 1 | O1-C2-N3-C4 1°; C2-N3-C4-C5 -94°; N3-C4-C5-C6 63°; C4-C5-C6-O7 58°; C5-C6-O7-H26 -81°; hydrogen bond O7-H···O1 1.95 Å | 0.00 |
| 2 | O1-C2-N3-C4 7°; C2-N3-C4-C5 -97°; N3-C4-C5-C6 77°; C4-C5-C6-O7 -65°; C5-C6-O7-H26 83°; hydrogen bond O7-H···O1 1.91 Å | 1.79 |
| 3 | O1-C2-N3-C4 3°; C2-N3-C4-C5 -98°; N3-C4-C5-C6 84°; C4-C5-C6-O7 -66°; C5-C6-O7-H26 78°; hydrogen bond O7-H···O1 1.92 Å | 2.09 |
| 4 | O1-C2-N3-C4 -1°; C2-N3-C4-C5 78°; N3-C4-C5-C6 56°; C4-C5-C6-O7 56°; C5-C6-O7-H26 167° | 3.21 |
| 5 | O1-C2-N3-C4 180°; C2-N3-C4-C5 75°; N3-C4-C5-C6 64°; C4-C5-C6-O7 60°; C5-C6-O7-H26 -166° | 3.54 |